## Proton affinities (computed, isolated molecules, 298.15 K, ±0.02 eV)

### CNC(=O)OCC(=O)O

ion formed	atom	proton affinity (eV)
CNC(=[OH+])OCC(=O)O	O	9.140
CNC(=O)[OH+]CC(=O)O	O	8.054

### CN(C)c1nccc([N+](=O)[O-])n1

ion formed	atom	proton affinity (eV)
CN(C)c1nccc([N+](=O)[O-])[nH+]1	N	9.319
CN(C)c1nc([N+](=O)[O-])cc[nH+]1	N	9.300
C[NH+](C)c1nccc([N+](=O)[O-])n1	N	9.011

### C=CC1COC(=O)C1C(C)=O

ion formed	atom	proton affinity (eV)
C=CC1COC(=[OH+])C1C(C)=O	O	8.920
C=CC1COC(=O)C1C(C)=[OH+]	O	8.829
C=CC1C[OH+]C(=O)C1C(C)=O	O	7.886